Binding of pairs of molecules, calculated (isolated molecules, best geometry found, against the relaxed molecules far apart, machine-learned potential, ±0.1 kcal/mol):

pair: energy gained on contact (kcal/mol); closest contact
- CSC[C@@H](N)O with Nc1ccccc1: 7.6; O···H 2.18 Å
- CCO with CS: 4.6; H···H 2.47 Å
- CC(=O)F with c1ccccc1: 4.3; H···C 2.83 Å

15
CCO and CS, energy gained on contact 4.6 kcal/mol
C -0.965 0.921 -1.920
C -1.325 0.249 -0.611
O -0.810 -1.069 -0.521
H -1.403 1.917 -1.975
H -1.329 0.332 -2.759
H 0.117 1.021 -2.014
H -2.405 0.153 -0.516
H -0.975 0.855 0.232
H 0.151 -0.997 -0.524
C 1.204 -0.327 2.100
S 2.281 -0.456 0.648
H 0.278 -0.873 1.941
H 0.981 0.730 2.216
H 1.716 -0.678 2.990
H 2.484 -1.776 0.714

19
CC(=O)F and c1ccccc1, energy gained on contact 4.3 kcal/mol
C 0.786 -1.779 1.079
C 0.639 -2.373 -0.277
O 1.445 -2.505 -1.132
F -0.634 -2.793 -0.479
H 0.168 -0.883 1.134
H 1.825 -1.526 1.255
H 0.428 -2.484 1.826
C -1.495 1.325 0.549
C -1.586 0.570 -0.616
C -0.479 0.443 -1.451
C 0.718 1.068 -1.118
C 0.809 1.824 0.047
C -0.298 1.953 0.880
H -2.355 1.423 1.198
H -2.513 0.076 -0.871
H -0.546 -0.152 -2.351
H 1.579 0.960 -1.763
H 1.739 2.312 0.304
H -0.228 2.541 1.785